Bond dissociation enthalpy by substituent, computed (isolated molecules, 298.15 K, from a machine-learned potential, ±0.02 eV):

| substituent | molecule | product | bond dissociation enthalpy (eV) |
| --- | --- | --- | --- |
| amino | NCC(=O)SCC1CC1 | N[CH]C(=O)SCC1CC1 + [H] | 3.397 |
| 2-furyl | O=C(Cc1ccco1)SCC1CC1 | O=C([CH]c1ccco1)SCC1CC1 + [H] | 3.453 |
| methylthio | CSCC(=O)SCC1CC1 | CS[CH]C(=O)SCC1CC1 + [H] | 3.666 |
| methyl | CCC(=O)SCC1CC1 | C[CH]C(=O)SCC1CC1 + [H] | 3.985 |
| methoxymethyl | COCCC(=O)SCC1CC1 | COC[CH]C(=O)SCC1CC1 + [H] | 4.095 |
| H | CC(=O)SCC1CC1 | [CH2]C(=O)SCC1CC1 + [H] | 4.214 |